Isomers of C11H17N3O2, calculated (isolated molecules, 298.15 K, ±3 kJ/mol)

isomer: relative enthalpy (kJ/mol)
COCN(c1cnc[nH]1)[C@H]1C[C@](C)(C=O)C1: 169.6
ONc1cnc([C@@H](O)C2CCCCC2)cn1: 140.9
CC(=O)Nc1cc(NO)nc(C(C)(C)C)c1: 51.0
N#C[C@@H]1CNCN[C@@H]1OC(=O)C1CCCC1: 0.0